Bond dissociation enthalpies (calculated, isolated molecules, 298.15 K, ±0.4 kcal/mol)

C=CC1CC1C#N:

bond	radicals formed	bond dissociation enthalpy (kcal/mol)
C-H	C=C[C]1CC1C#N + [H]	96.2
C-H	C=CC1C[C]1C#N + [H]	103.6
C-H	C=[C]C1CC1C#N + [H]	107.4
C-H	C=CC1[CH]C1C#N + [H]	109.6
C-C	[CH]=C + N#CC1[CH]C1	110.5
C-H	[CH]=CC1CC1C#N + [H]	111.9
C-C	C=CC1[CH]C1 + [C]#N	128.6

C=CC1CC1C(=O)O:

bond	radicals formed	bond dissociation enthalpy (kcal/mol)
C-H	C=C[C]1CC1C(=O)O + [H]	96.6
C-C	C=CC1[CH]C1 + O=[C]O	102.9
C-H	C=[C]C1CC1C(=O)O + [H]	106.9
C-H	C=CC1C[C]1C(=O)O + [H]	107.8
C-O	C=CC1CC1[C]=O + [OH]	109.5
O-H	C=CC1CC1C([O])=O + [H]	109.8
C-H	C=CC1[CH]C1C(=O)O + [H]	109.8
C-C	[CH]=C + O=C(O)C1[CH]C1	110.4
C-H	[CH]=CC1CC1C(=O)O + [H]	111.2